## Bonds broken and formed, computed (isolated molecules, 298.15 K, bond dissociation enthalpies in kJ/mol, from a machine-learned potential, ±2 kJ/mol)

COCCC(=O)C(C)=O + OO (hydrogen peroxide) -> COO (methyl hydroperoxide) + CC(=O)C(=O)CCO; broken O-C in COCCC(=O)C(C)=O 357.6, O-O in OO (hydrogen peroxide) 209.5; formed O-O in COO (methyl hydroperoxide) 184.3, C-O in CC(=O)C(=O)CCO 399.2; ΔH 567.1 - 583.5 = -16.4 kJ/mol